Electron affinities of radicals, calculated (gas phase, 298.15 K, from a machine-learned potential, ±0.5 kcal/mol)

| radical | anion | electron affinity (kcal/mol) |
| --- | --- | --- |
| [O]N=C(B(O)O)c1ccc2ccccc2c1 | [O-]N=C(B(O)O)c1ccc2ccccc2c1 | 54.9 |
| CC(C)N(F)C([O])=O | CC(C)N(F)C(=O)[O-] | 90.8 |